**Conformers, computed (gas phase, atoms numbered as in the SMILES, hydrogens last, machine-learned potential, ±0.004 eV)**

O=S(=O)(Nc1ccnnc1CSc1cccnc1)c1cc[nH]c1:

| conformer | shape | relative energy (eV) |
| --- | --- | --- |
| 1 | O1-S2-N4-C5 57°; S2-N4-C5-C6 -32°; N9-C10-C11-S12 123°; C10-C11-S12-C13 -51°; C11-S12-C13-C14 -22° | 0.000 |
| 2 | O1-S2-N4-C5 -177°; S2-N4-C5-C6 -69°; N9-C10-C11-S12 -120°; C10-C11-S12-C13 47°; C11-S12-C13-C14 40° | 0.119 |
| 3 | O1-S2-N4-C5 -38°; S2-N4-C5-C6 -87°; N9-C10-C11-S12 -118°; C10-C11-S12-C13 52°; C11-S12-C13-C14 34° | 0.229 |
| 4 | O1-S2-N4-C5 56°; S2-N4-C5-C6 -28°; N9-C10-C11-S12 111°; C10-C11-S12-C13 170°; C11-S12-C13-C14 82° | 0.231 |

O=S(=O)(Nc1ccoc1)[C@H]1CCc2c[nH]cc2C1:

| conformer | shape | relative energy (eV) |
| --- | --- | --- |
| 1 | O1-S2-N4-C5 -173°; S2-N4-C5-C6 -53°; O1-S2-C10-C11 -69° | 0.000 |
| 2 | O1-S2-N4-C5 -174°; S2-N4-C5-C6 136°; O1-S2-C10-C11 -70° | 0.000 |
| 3 | O1-S2-N4-C5 175°; S2-N4-C5-C6 -135°; O1-S2-C10-C11 -48° | 0.004 |
| 4 | O1-S2-N4-C5 -156°; S2-N4-C5-C6 -156°; O1-S2-C10-C11 68° | 0.036 |
| 5 | O1-S2-N4-C5 22°; S2-N4-C5-C6 160°; O1-S2-C10-C11 -54° | 0.044 |

O=S(=O)(Nc1ccoc1)c1ccc(C(F)(F)F)nc1:

| conformer | shape | relative energy (eV) |
| --- | --- | --- |
| 1 | O1-S2-N4-C5 173°; S2-N4-C5-C6 65°; O1-S2-C10-C11 163°; C12-C13-C14-F15 1° | 0.000 |
| 2 | O1-S2-N4-C5 172°; S2-N4-C5-C6 -112°; O1-S2-C10-C11 159°; C12-C13-C14-F15 -122° | 0.001 |
| 3 | O1-S2-N4-C5 173°; S2-N4-C5-C6 -111°; O1-S2-C10-C11 160°; C12-C13-C14-F15 -118° | 0.001 |
| 4 | O1-S2-N4-C5 -53°; S2-N4-C5-C6 64°; O1-S2-C10-C11 -150°; C12-C13-C14-F15 -1° | 0.007 |

O=S(=O)(Nc1ccsc1)[C@H]1CCC[C@H]2CCCN[C@@H]21:

| conformer | shape | relative energy (eV) |
| --- | --- | --- |
| 1 | O1-S2-N4-C5 172°; S2-N4-C5-C6 -135°; O1-S2-C10-C11 -47°; hydrogen bond N18-H···O3 2.20 Å | 0.000 |
| 2 | O1-S2-N4-C5 41°; S2-N4-C5-C6 140°; O1-S2-C10-C11 -175°; hydrogen bond N18-H···O1 2.17 Å | 0.026 |
| 3 | O1-S2-N4-C5 40°; S2-N4-C5-C6 135°; O1-S2-C10-C11 -49°; hydrogen bond N18-H···O3 2.20 Å | 0.045 |
| 4 | O1-S2-N4-C5 57°; S2-N4-C5-C6 144°; O1-S2-C10-C11 63° | 0.047 |
| 5 | O1-S2-N4-C5 -175°; S2-N4-C5-C6 -47°; O1-S2-C10-C11 -78° | 0.057 |

O=S(=O)(Nc1ccsc1)[C@H]1CCC[C@@H]2CCCN[C@H]21:

| conformer | shape | relative energy (eV) |
| --- | --- | --- |
| 1 | O1-S2-N4-C5 -173°; S2-N4-C5-C6 130°; O1-S2-C10-C11 -65°; hydrogen bond N4-H···N18 2.11 Å | 0.000 |
| 2 | O1-S2-N4-C5 -136°; S2-N4-C5-C6 161°; O1-S2-C10-C11 50°; S2 on C10 axial; C15 on C14 equatorial; N18 on C19 equatorial; C13 on C14 equatorial; C10 on C19 equatorial | 0.015 |
| 3 | O1-S2-N4-C5 53°; S2-N4-C5-C6 124°; O1-S2-C10-C11 38° | 0.130 |
| 4 | O1-S2-N4-C5 -59°; S2-N4-C5-C6 -136°; O1-S2-C10-C11 50°; hydrogen bond N4-H···N18 2.04 Å; hydrogen bond N18-H···O3 2.17 Å | 0.131 |
| 5 | O1-S2-N4-C5 176°; S2-N4-C5-C6 49°; O1-S2-C10-C11 175°; hydrogen bond N4-H···N18 2.18 Å | 0.154 |

O=S(=O)(Nc1ccsc1)[C@H]1CCC[C@@H]2CCCN[C@@H]21:

| conformer | shape | relative energy (eV) |
| --- | --- | --- |
| 1 | O1-S2-N4-C5 -171°; S2-N4-C5-C6 -139°; O1-S2-C10-C11 62°; S2 on C10 axial; C15 on C14 equatorial; N18 on C19 axial; C13 on C14 axial; C10 on C19 equatorial | 0.000 |
| 2 | O1-S2-N4-C5 41°; S2-N4-C5-C6 139°; O1-S2-C10-C11 -58°; S2 on C10 axial; C15 on C14 equatorial; N18 on C19 axial; C13 on C14 axial; C10 on C19 equatorial | 0.017 |
| 3 | O1-S2-N4-C5 35°; S2-N4-C5-C6 156°; O1-S2-C10-C11 174°; S2 on C10 axial; C15 on C14 equatorial; N18 on C19 axial; C13 on C14 axial; C10 on C19 equatorial | 0.039 |
| 4 | O1-S2-N4-C5 -3°; S2-N4-C5-C6 58°; O1-S2-C10-C11 -55°; S2 on C10 axial; C15 on C14 equatorial; N18 on C19 axial; C13 on C14 axial; C10 on C19 equatorial | 0.067 |
| 5 | O1-S2-N4-C5 -49°; S2-N4-C5-C6 -129°; O1-S2-C10-C11 51° | 0.083 |